Computed isomers (isolated molecules, 298.15 K)

**C6H11NO (±0.8 kJ/mol)**

isomer: relative enthalpy (kJ/mol)
CC/C(=N\C)C(C)=O: 0
CC/C(=N/C)C(C)=O: 17

**C13H14O4 (±3 kJ/mol)**

O=C(O)C[C@@H]1COC(=O)[C@H]1Cc1ccccc1: 0
O=C(O)CCC(=O)C(=O)CCc1ccccc1: 53
COC(=O)COC(=O)/C=C/Cc1ccccc1: 119
CC(=O)CC(=O)/C=C/[C@@H](O)Oc1ccccc1: 192

**C8H11OPS (±0.9 kJ/mol)**

CP(C)[C@@H]1O[C@H]1c1cccs1: 0
CP(C)[C@@H]1O[C@@H]1c1cccs1: 5

**C10H11NO2 (±1 kJ/mol)**

O=[N+]([O-])[C@@H]1CC[C@H]1c1ccccc1: 0
O=[N+]([O-])[C@@H]1CC[C@@H]1c1ccccc1: 7

**C5H5F3O2 (±0.8 kJ/mol)**

O=C(/C=C/CO)C(F)(F)F: 0
O=C(/C=C\CO)C(F)(F)F: 5

**C18H24ClNO3 (±4 kJ/mol)**

CN(CO)[C@@]12CCC[C@@H]1[C@@](Cl)(C(=O)Oc1ccccc1)CCC2: 0
CC[C@@]1(OCCl)CCC[C@@H](C(=O)[C@H](/C=N\O)c2ccccc2)C1: 157

**C7H15O4P (±0.9 kJ/mol)**

CP(C)C[C@@H](O)[C@@H](O)CC(=O)O: 0
CP(C)C[C@@H](O)[C@H](O)CC(=O)O: 5

**C4H9ClN2 (±1.4 kJ/mol)**

N=C(CCl)CCN: 0
NC[C@@H]1N[C@H]1CCl: 69
CN(C)[C@@H]1N[C@H]1Cl: 116
CN(C)[N@@]1C[C@H]1Cl: 196
CN(C)[C@@H]1C[N@@]1Cl: 211